Calculated conformers (gas phase, atoms numbered as in the SMILES, hydrogens last, machine-learned potential, ±0.1 kcal/mol)

NC[C@H](CCF)[N+](=O)[O-]:

| conformer | shape | ΔE (kcal/mol) |
| --- | --- | --- |
| 1 | H10-N1-C2-C3 -82°; N1-C2-C3-C4 174°; C2-C3-C4-C5 170°; C3-C4-C5-F6 -65°; C2-C3-N7-O8 -145° | 0.00 |
| 2 | H10-N1-C2-C3 -62°; N1-C2-C3-C4 56°; C2-C3-C4-C5 174°; C3-C4-C5-F6 -61°; C2-C3-N7-O8 -82° | 0.18 |
| 3 | H10-N1-C2-C3 -79°; N1-C2-C3-C4 -67°; C2-C3-C4-C5 177°; C3-C4-C5-F6 -61°; C2-C3-N7-O8 -98° | 0.60 |
| 4 | H10-N1-C2-C3 55°; N1-C2-C3-C4 172°; C2-C3-C4-C5 62°; C3-C4-C5-F6 56°; C2-C3-N7-O8 53° | 0.75 |
| 5 | H10-N1-C2-C3 53°; N1-C2-C3-C4 175°; C2-C3-C4-C5 179°; C3-C4-C5-F6 -178°; C2-C3-N7-O8 -121° | 0.76 |

18
NC[C@H](CCF)[N+](=O)[O-] conformer 1, 0.00 kcal/mol
N 0.100 1.459 -2.162
C 0.591 1.214 -0.814
C -0.244 0.149 -0.130
C 0.314 -0.240 1.232
C -0.612 -1.113 2.046
F -1.759 -0.393 2.353
N -0.268 -1.092 -0.982
O -1.298 -1.744 -0.994
O 0.760 -1.393 -1.575
H 0.470 0.765 -2.797
H 0.409 2.361 -2.495
H 0.466 2.123 -0.225
H 1.645 0.927 -0.768
H -1.285 0.453 -0.064
H 1.271 -0.747 1.099
H 0.503 0.678 1.790
H -0.143 -1.403 2.984
H -0.920 -2.004 1.501

18
NC[C@H](CCF)[N+](=O)[O-] conformer 2, 0.18 kcal/mol
N 1.603 1.604 -0.797
C 0.243 1.261 -1.151
C -0.363 0.011 -0.491
C -0.344 0.044 1.022
C -1.070 -1.121 1.650
F -2.405 -1.093 1.260
N 0.406 -1.170 -1.013
O 0.069 -1.609 -2.101
O 1.356 -1.579 -0.356
H 1.693 1.818 0.186
H 2.246 0.852 -1.006
H 0.184 1.129 -2.231
H -0.407 2.097 -0.893
H -1.371 -0.135 -0.871
H -0.828 0.971 1.336
H 0.683 0.056 1.385
H -1.043 -1.059 2.736
H -0.654 -2.076 1.334

18
NC[C@H](CCF)[N+](=O)[O-] conformer 3, 0.60 kcal/mol
N -0.856 1.710 -1.423
C 0.434 1.139 -1.062
C 0.206 -0.190 -0.347
C -0.472 -0.037 0.998
C -0.761 -1.359 1.666
F -1.615 -2.107 0.862
N 1.560 -0.825 -0.184
O 1.887 -1.668 -1.004
O 2.265 -0.427 0.734
H -1.229 1.260 -2.247
H -0.760 2.691 -1.639
H 1.100 0.969 -1.914
H 0.938 1.818 -0.375
H -0.339 -0.878 -0.989
H -1.402 0.503 0.828
H 0.158 0.563 1.655
H 0.143 -1.948 1.817
H -1.255 -1.213 2.625

18
NC[C@H](CCF)[N+](=O)[O-] conformer 4, 0.75 kcal/mol
N 0.477 -2.293 0.873
C 0.294 -0.856 0.897
C -0.046 -0.203 -0.441
C -0.419 1.270 -0.340
C 0.709 2.115 0.202
F 1.844 1.938 -0.579
N -1.225 -0.920 -1.034
O -2.218 -1.035 -0.329
O -1.120 -1.344 -2.173
H 1.175 -2.569 0.196
H -0.385 -2.767 0.642
H -0.491 -0.619 1.614
H 1.216 -0.397 1.252
H 0.753 -0.352 -1.163
H -1.284 1.378 0.316
H -0.698 1.638 -1.328
H 0.446 3.171 0.171
H 0.971 1.846 1.224

NC[C@H](CCF)c1ccc(Cl)cc1:

| conformer | shape | ΔE (kcal/mol) |
| --- | --- | --- |
| 1 | H14-N1-C2-C3 -65°; N1-C2-C3-C4 -174°; C2-C3-C4-C5 175°; C3-C4-C5-F6 -61°; C2-C3-C7-C8 -119° | 0.00 |
| 2 | H14-N1-C2-C3 -171°; N1-C2-C3-C4 57°; C2-C3-C4-C5 58°; C3-C4-C5-F6 56°; C2-C3-C7-C8 -93° | 0.80 |
| 3 | H14-N1-C2-C3 60°; N1-C2-C3-C4 -177°; C2-C3-C4-C5 175°; C3-C4-C5-F6 -177°; C2-C3-C7-C8 63° | 0.88 |
| 4 | H14-N1-C2-C3 63°; N1-C2-C3-C4 -65°; C2-C3-C4-C5 174°; C3-C4-C5-F6 -61°; C2-C3-C7-C8 -119° | 1.05 |
| 5 | H14-N1-C2-C3 59°; N1-C2-C3-C4 63°; C2-C3-C4-C5 171°; C3-C4-C5-F6 -61°; C2-C3-C7-C8 -96° | 1.31 |

NC[C@H](CCO)[C@H]1CO1:

| conformer | shape | ΔE (kcal/mol) |
| --- | --- | --- |
| 1 | H10-N1-C2-C3 167°; N1-C2-C3-C4 -87°; C2-C3-C4-C5 50°; C3-C4-C5-O6 52°; C4-C5-O6-H19 -78°; hydrogen bond O6-H···N1 2.01 Å | 0.00 |
| 2 | H10-N1-C2-C3 169°; N1-C2-C3-C4 -66°; C2-C3-C4-C5 170°; C3-C4-C5-O6 -179°; C4-C5-O6-H19 57° | 1.37 |
| 3 | H10-N1-C2-C3 -56°; N1-C2-C3-C4 -164°; C2-C3-C4-C5 177°; C3-C4-C5-O6 -65°; C4-C5-O6-H19 59°; hydrogen bond N1-H···O9 2.24 Å | 1.57 |
| 4 | H10-N1-C2-C3 -53°; N1-C2-C3-C4 -174°; C2-C3-C4-C5 174°; C3-C4-C5-O6 -176°; C4-C5-O6-H19 -178° | 1.59 |
| 5 | H10-N1-C2-C3 65°; N1-C2-C3-C4 -177°; C2-C3-C4-C5 65°; C3-C4-C5-O6 56°; C4-C5-O6-H19 68° | 1.73 |

NC[C@H](CCO)[C@@H]1CO1:

| conformer | shape | ΔE (kcal/mol) |
| --- | --- | --- |
| 1 | H10-N1-C2-C3 -64°; N1-C2-C3-C4 -76°; C2-C3-C4-C5 69°; C3-C4-C5-O6 -75°; C4-C5-O6-H19 65°; hydrogen bond O6-H···N1 1.87 Å | 0.00 |
| 2 | H10-N1-C2-C3 -64°; N1-C2-C3-C4 -81°; C2-C3-C4-C5 69°; C3-C4-C5-O6 -72°; C4-C5-O6-H19 66°; hydrogen bond O6-H···N1 1.87 Å | 0.03 |
| 3 | H10-N1-C2-C3 -172°; N1-C2-C3-C4 -172°; C2-C3-C4-C5 174°; C3-C4-C5-O6 77°; C4-C5-O6-H19 -75°; hydrogen bond O6-H···O9 1.92 Å | 1.13 |
| 4 | H10-N1-C2-C3 63°; N1-C2-C3-C4 -62°; C2-C3-C4-C5 175°; C3-C4-C5-O6 76°; C4-C5-O6-H19 -77°; hydrogen bond O6-H···O9 1.95 Å | 1.67 |
| 5 | H10-N1-C2-C3 -76°; N1-C2-C3-C4 57°; C2-C3-C4-C5 59°; C3-C4-C5-O6 56°; C4-C5-O6-H19 60° | 3.17 |

NC[C@H](CCO)CC(=O)O:

| conformer | shape | ΔE (kcal/mol) |
| --- | --- | --- |
| 1 | H11-N1-C2-C3 58°; N1-C2-C3-C4 167°; C2-C3-C4-C5 53°; C3-C4-C5-O6 54°; C4-C5-O6-H20 173°; hydrogen bond O10-H···N1 1.85 Å | 0.00 |
| 2 | H11-N1-C2-C3 -79°; N1-C2-C3-C4 64°; C2-C3-C4-C5 169°; C3-C4-C5-O6 -59°; C4-C5-O6-H20 -72°; hydrogen bond O10-H···N1 1.76 Å | 0.30 |
| 3 | H11-N1-C2-C3 -84°; N1-C2-C3-C4 177°; C2-C3-C4-C5 178°; C3-C4-C5-O6 -54°; C4-C5-O6-H20 -177° | 0.83 |
| 4 | H11-N1-C2-C3 64°; N1-C2-C3-C4 170°; C2-C3-C4-C5 60°; C3-C4-C5-O6 175°; C4-C5-O6-H20 -60° | 1.59 |
| 5 | H11-N1-C2-C3 -59°; N1-C2-C3-C4 75°; C2-C3-C4-C5 58°; C3-C4-C5-O6 52°; C4-C5-O6-H20 65°; hydrogen bond O10-H···N1 1.87 Å | 1.68 |

NC[C@H](CCO)CCF:

| conformer | shape | ΔE (kcal/mol) |
| --- | --- | --- |
| 1 | H10-N1-C2-C3 -160°; N1-C2-C3-C4 80°; C2-C3-C4-C5 -43°; C3-C4-C5-O6 -55°; C4-C5-O6-H19 77°; hydrogen bond O6-H···N1 1.94 Å | 0.00 |
| 2 | H10-N1-C2-C3 -66°; N1-C2-C3-C4 -77°; C2-C3-C4-C5 73°; C3-C4-C5-O6 -76°; C4-C5-O6-H19 62°; hydrogen bond O6-H···N1 1.85 Å | 0.13 |
| 3 | H10-N1-C2-C3 166°; N1-C2-C3-C4 -84°; C2-C3-C4-C5 49°; C3-C4-C5-O6 53°; C4-C5-O6-H19 -79°; hydrogen bond O6-H···N1 2.01 Å | 2.03 |
| 4 | H10-N1-C2-C3 -59°; N1-C2-C3-C4 -58°; C2-C3-C4-C5 -36°; C3-C4-C5-O6 85°; C4-C5-O6-H19 -36°; hydrogen bond O6-H···N1 1.91 Å | 2.53 |
| 5 | H10-N1-C2-C3 -168°; N1-C2-C3-C4 67°; C2-C3-C4-C5 176°; C3-C4-C5-O6 -56°; C4-C5-O6-H19 -177° | 3.51 |